Calculated vibrations (gas phase, harmonic)

CO/C=C/C=C/S(C)(=O)=O, C6H10O3S:

Harmonic vibrations (cm^-1): 52, 64, 85, 147, 188, 215, 221, 260, 273, 326, 352, 366, 404, 469, 515, 530, 654, 761, 791, 836, 859, 956, 974, 978, 985, 1019, 1163, 1180, 1184, 1188, 1235, 1274, 1310, 1326, 1351, 1373, 1375, 1462, 1463, 1477, 1505, 1514, 1650, 1689, 3031, 3060, 3104, 3162, 3165, 3172, 3177, 3192, 3197, 3204
Zero-point energy: 99.3 kcal/mol
Entropy at 298.15 K (vibrations below 60 cm^-1 counted as 60): 440.2 J/(mol K)
Rotational constants (GHz): 3.563, 0.388, 0.381

CO/C=C/C=C\S(C)(=O)=O, C6H10O3S:

Harmonic vibrations (cm^-1): 18, 78, 90, 140, 207, 224, 234, 261, 280, 332, 341, 357, 438, 485, 545, 617, 641, 722, 757, 814, 872, 960, 973, 975, 979, 1012, 1115, 1170, 1182, 1203, 1256, 1265, 1302, 1350, 1359, 1374, 1413, 1460, 1463, 1478, 1505, 1513, 1636, 1681, 3036, 3057, 3110, 3136, 3163, 3173, 3173, 3188, 3202, 3247
Zero-point energy: 99.4 kcal/mol
Entropy at 298.15 K (vibrations below 60 cm^-1 counted as 60): 434.8 J/(mol K)
Rotational constants (GHz): 2.615, 0.526, 0.488

CO/C=C\C=C\S(C)(=O)=O, C6H10O3S:

Harmonic vibrations (cm^-1): 33, 40, 70, 103, 166, 177, 187, 220, 272, 306, 329, 362, 427, 474, 525, 543, 698, 754, 778, 826, 851, 938, 970, 978, 983, 1020, 1136, 1169, 1171, 1184, 1203, 1254, 1302, 1311, 1351, 1374, 1436, 1462, 1463, 1490, 1508, 1512, 1645, 1697, 3033, 3060, 3106, 3159, 3164, 3169, 3177, 3185, 3190, 3207
Zero-point energy: 98.8 kcal/mol
Entropy at 298.15 K (vibrations below 60 cm^-1 counted as 60): 450.4 J/(mol K)
Rotational constants (GHz): 3.001, 0.434, 0.415

COC(=O)[C@@H](Br)CF, C4H6BrFO2:

Harmonic vibrations (cm^-1): 41, 97, 127, 154, 170, 209, 223, 315, 348, 492, 629, 700, 825, 873, 1015, 1049, 1072, 1140, 1180, 1186, 1219, 1246, 1284, 1396, 1425, 1481, 1498, 1506, 1507, 1806, 3070, 3089, 3145, 3155, 3161, 3188
Zero-point energy: 64.4 kcal/mol
Entropy at 298.15 K (vibrations below 60 cm^-1 counted as 60): 403.5 J/(mol K)
Rotational constants (GHz): 1.543, 1.030, 0.694

CC(=O)O[C@@H]1CCN(F)C1, C6H10FNO2:

Harmonic vibrations (cm^-1): 38, 49, 82, 106, 168, 219, 307, 383, 420, 435, 483, 610, 640, 664, 761, 806, 858, 862, 922, 939, 945, 988, 1008, 1034, 1072, 1075, 1106, 1154, 1225, 1237, 1268, 1287, 1309, 1322, 1354, 1364, 1397, 1417, 1462, 1481, 1481, 1488, 1492, 1797, 3067, 3068, 3085, 3092, 3126, 3142, 3147, 3157, 3174, 3183
Zero-point energy: 102.6 kcal/mol
Entropy at 298.15 K (vibrations below 60 cm^-1 counted as 60): 414.5 J/(mol K)
Rotational constants (GHz): 3.230, 0.755, 0.685

CC(=O)O[C@@H](CN)[C@H]1CO1, C6H11NO3:

Harmonic vibrations (cm^-1): 48, 66, 85, 95, 113, 168, 208, 253, 290, 330, 349, 392, 518, 607, 626, 660, 833, 846, 871, 916, 931, 979, 992, 1010, 1060, 1072, 1104, 1134, 1159, 1169, 1188, 1231, 1279, 1282, 1300, 1354, 1360, 1411, 1434, 1477, 1481, 1488, 1506, 1537, 1658, 1800, 3002, 3066, 3094, 3100, 3122, 3141, 3170, 3182, 3224, 3520, 3607
Zero-point energy: 109.9 kcal/mol
Entropy at 298.15 K (vibrations below 60 cm^-1 counted as 60): 437.9 J/(mol K)
Rotational constants (GHz): 1.664, 1.075, 0.736